**Bonds broken and formed, calculated (gas phase, 298.15 K, bond dissociation enthalpies in kcal/mol, machine-learned potential, ±0.5 kcal/mol)**

CC=C(O)CCOC + hydrogen peroxide (OO) -> COCCC(O)=CCO + water (O); broken C-H in CC=C(O)CCOC 85.5, O-O in hydrogen peroxide (OO) 50.1; formed C-O in COCCC(O)=CCO 78.0, H-O in water (O) 118.6; ΔH 135.6 - 196.6 = -61.0 kcal/mol